Electron affinities of radicals (calculated, isolated molecules, 298.15 K, ±0.5 kcal/mol)

| radical | anion | electron affinity (kcal/mol) |
| --- | --- | --- |
| N#C[CH]C=CC(F)(F)F | N#C[CH-]C=CC(F)(F)F | 58.0 |